**Acidities of CSCC(CN)c1ccc(Cl)cc1 (calculated, gas phase, 298.15 K, ±2 kJ/mol)**

ion formed: atom | deprotonation enthalpy (kJ/mol)
- CSCC(C[NH-])c1ccc(Cl)cc1: N | 1588